## Geometry (computed, gas phase, Å, at the energy minimum)

33
C10H15N5O3
H -4.447 1.534 -2.481
H 2.309 -2.242 -1.729
C 0.033 2.612 2.872
N -3.137 0.707 -1.145
N -1.862 0.543 -0.791
C -0.927 1.107 -1.551
H -2.596 2.561 -3.883
H -0.660 0.518 1.561
H -0.645 3.399 2.545
H 0.433 -3.482 1.385
N -1.115 1.831 -2.663
C -0.538 -3.079 1.090
H 3.502 -2.522 -0.447
H 0.021 -1.600 -1.001
H -0.845 -3.527 0.140
H -1.274 -3.315 1.851
N 0.170 0.913 1.152
C -3.405 1.419 -2.226
C 0.733 2.048 1.661
H 0.777 3.055 3.527
H 2.765 0.335 0.766
O 1.711 2.571 1.163
C -2.381 1.983 -2.994
H 2.025 -3.483 -0.490
O -0.484 -1.670 0.987
H -0.539 1.861 3.411
C 2.155 -0.107 -0.014
C 0.667 0.261 -0.000
H 2.591 0.090 -0.995
C 2.436 -2.490 -0.666
N 1.797 -1.528 0.208
O 0.354 0.947 -1.222
C 0.376 -1.254 -0.019

Structure: CO[C@@H]1N(C)C[C@@]1(NC(C)=O)Oc1nccnn1